Calculated deprotonation enthalpies (gas phase, 298.15 K, ±0.5 kcal/mol)

COC(O)(CN)C(N)=O:

| ion formed | atom | deprotonation enthalpy (kcal/mol) |
| --- | --- | --- |
| COC(O)(CN)C([NH-])=O | N | 349.6 |
| COC([O-])(CN)C(N)=O | O | 357.3 |

COC(O)(CN)CC(N)=O:

| ion formed | atom | deprotonation enthalpy (kcal/mol) |
| --- | --- | --- |
| COC([O-])(CN)CC(N)=O | O | 345.9 |
| COC(O)(CN)CC([NH-])=O | N | 347.3 |
| COC(O)([CH-]C(N)=O)CN | C | 356.6 |

COC(O)(CN)CN(C)C:

| ion formed | atom | deprotonation enthalpy (kcal/mol) |
| --- | --- | --- |
| COC([O-])(CN)CN(C)C | O | 359.8 |

COC(O)(CN)Cc1ccco1:

| ion formed | atom | deprotonation enthalpy (kcal/mol) |
| --- | --- | --- |
| COC([O-])(CN)Cc1ccco1 | O | 359.3 |